**Conformers, calculated (gas phase, atoms numbered as in the SMILES, hydrogens last, ±0.4 kJ/mol)**

**C[C@@H]1N[C@H](B(O)OC[C@@H](O)C(=O)O)C[C@@H]1C(F)(F)F**

conformer,shape,energy above the lowest (kJ/mol)
1,N3-C4-B5-O6 -110°; C4-B5-O6-H26 -2°; C4-B5-O7-C8 6°; B5-O7-C8-C9 -108°; O7-C8-C9-O10 71°; hydrogen bond O10-H···N3 1.81 Å; hydrogen bond O13-H···O10 1.86 Å,0.00
2,N3-C4-B5-O6 -2°; C4-B5-O6-H26 2°; C4-B5-O7-C8 -6°; B5-O7-C8-C9 -119°; O7-C8-C9-O10 -60°; hydrogen bond O6-H···N3 2.07 Å,4.77
3,N3-C4-B5-O6 94°; C4-B5-O6-H26 -160°; C4-B5-O7-C8 -175°; B5-O7-C8-C9 -81°; O7-C8-C9-O10 80°; hydrogen bond O6-H···O10 1.93 Å,22.28
4,N3-C4-B5-O6 97°; C4-B5-O6-H26 -176°; C4-B5-O7-C8 175°; B5-O7-C8-C9 95°; O7-C8-C9-O10 176°; hydrogen bond O10-H···O12 2.18 Å,24.27
5,N3-C4-B5-O6 97°; C4-B5-O6-H26 -176°; C4-B5-O7-C8 172°; B5-O7-C8-C9 -162°; O7-C8-C9-O10 -176°,34.12

**C[C@@H]1N[C@@H](Br)C[C@@H](NC(=O)[C@@]2(C#N)[C@H](C(=O)O)NC2(C)C)[C@H]1Cl**

conformer,shape,energy above the lowest (kJ/mol)
1,C6-C7-N8-C9 -171°; C7-N8-C9-O10 6°; N8-C9-C11-C12 -83°; C11-C14-C15-O16 76°; C14-C15-O17-H35 4°; hydrogen bond N8-H···O16 2.15 Å; hydrogen bond O17-H···N18 2.08 Å,0.00
2,C6-C7-N8-C9 -167°; C7-N8-C9-O10 4°; N8-C9-C11-C12 -85°; C11-C14-C15-O16 76°; C14-C15-O17-H35 4°; C1 on C2 axial; Br5 on C4 equatorial; N8 on C7 equatorial; Cl23 on C22 axial; hydrogen bond N8-H···O16 2.16 Å; hydrogen bond O17-H···N18 2.08 Å,8.45
3,C6-C7-N8-C9 -83°; C7-N8-C9-O10 -8°; N8-C9-C11-C12 -89°; C11-C14-C15-O16 56°; C14-C15-O17-H35 -180°; hydrogen bond N8-H···O16 2.12 Å,13.03
4,C6-C7-N8-C9 -78°; C7-N8-C9-O10 -7°; N8-C9-C11-C12 -94°; C11-C14-C15-O16 -105°; C14-C15-O17-H35 -176°,13.43
5,C6-C7-N8-C9 -82°; C7-N8-C9-O10 0°; N8-C9-C11-C12 -87°; C11-C14-C15-O16 63°; C14-C15-O17-H35 179°; C1 on C2 equatorial; Br5 on C4 axial; N8 on C7 axial; Cl23 on C22 equatorial; hydrogen bond N8-H···O16 2.05 Å,21.59